# Calculated proton affinities (isolated molecules, 298.15 K, ±0.02 eV)

## C1COC(C2CC2)=N1

ion formed	atom	proton affinity (eV)
C1COC(C2CC2)=[NH+]1	N	9.887

## C#CCC(CN)CC1CC1

ion formed	atom	proton affinity (eV)
C#CCC(C[NH3+])CC1CC1	N	9.910

## CC(=O)C1CCCC(Cl)O1

ion formed	atom	proton affinity (eV)
CC(=[OH+])C1CCCC(Cl)O1	O	8.801
CC(=O)C1CCCC(Cl)[OH+]1	O	8.448

## CS(=O)(=O)c1nc(Cc2ccccc2)c[nH]1

ion formed	atom	proton affinity (eV)
CS(=O)(=O)c1[nH]cc(Cc2ccccc2)[nH+]1	N	9.663
CS(=O)(=[OH+])c1nc(Cc2ccccc2)c[nH]1	O	8.514